# Calculated interaction energies (gas phase, molecules kept rigid in the shapes that they have in contact, zero with the same shapes far apart, ±0.4 kJ/mol)

## O=S(=O)(O)CO and benzonitrile, N#Cc1ccccc1, H···N

distance (Å)	interaction energy (kJ/mol)
1.38	-17
1.58	-45
1.78	-51
1.98	-48
2.18	-42
2.48	-32
2.78	-24
3.28	-15
3.78	-10
4.78	-5
5.78	-3
7.78	-1

## naphthalene, c1ccc2ccccc2c1 and glyoxal, O=CC=O, C···C

distance (Å)	interaction energy (kJ/mol)
2.71	-11
2.91	-22
3.11	-24
3.31	-23
3.51	-20
3.81	-16
4.11	-12
4.61	-7
5.11	-4
6.11	-2
7.11	-1
9.11	0

## O=C1C[C@@H]1CO and pyrrole, c1cc[nH]c1, O···H

distance (Å)	interaction energy (kJ/mol)
1.65	-17
1.85	-33
2.05	-37
2.25	-35
2.45	-31
2.75	-24
3.05	-19
3.55	-12
4.05	-8
5.05	-3
6.05	-2
8.05	-1

## CCCC#N and fluoromethane, CF, C···F

distance (Å)	interaction energy (kJ/mol)
2.66	-9
2.86	-16
3.06	-17
3.26	-16
3.46	-15
3.76	-12
4.06	-9
4.56	-6
5.06	-4
6.06	-2
7.06	-1
9.06	-1

## CC#CCO[SiH3] and acetaldehyde, CC=O, C···C

distance (Å)	interaction energy (kJ/mol)
2.87	-10
3.07	-18
3.27	-20
3.47	-19
3.67	-17
3.97	-13
4.27	-10
4.77	-6
5.27	-4
6.27	-2
7.27	-1
9.27	0

## C/N=C/[S@@](C)=O and formamide, NC=O, O···H

distance (Å)	interaction energy (kJ/mol)
1.43	-26
1.63	-53
1.83	-58
2.03	-55
2.23	-49
2.53	-38
2.83	-30
3.33	-19
3.83	-13
4.83	-6
5.83	-4
7.83	-2